Calculated isomers (isolated molecules, 298.15 K)

**C4H9BFNO3 (±0.8 kJ/mol)**

isomer: ΔH relative to the lowest isomer listed (kJ/mol)
CO/C(CF)=N\CB(O)O: 10
CO/C(CF)=N/CB(O)O: 0

**C13H14N2S (±1.1 kJ/mol)**

C[C@H](/C=C\c1csc(N)c1)c1ccccn1: 9
C[C@H](/C=C/c1csc(N)c1)c1ccccn1: 0

**C4H11NO3S (±0.8 kJ/mol)**

C[S@](=O)C[C@@](N)(O)CO: 4
C[S@](=O)C[C@](N)(O)CO: 0

**C10H14N3O3P (±1.1 kJ/mol)**

CC[P@](C)c1cc(/C=N/O)c([N+](=O)[O-])cc1N: 0
CC[P@](C)c1cc(/C=N\O)c([N+](=O)[O-])cc1N: 8

**C9H9NO3S (±3 kJ/mol)**

O=C(N[C@H](S)C(=O)O)c1ccccc1: 14
O=C(O)c1cccc(C(=O)NCS)c1: 0
CO[C@H]1C(=O)NC(=O)[C@@H]1c1cccs1: 100
C[S@](=O)C(=O)CC(=O)c1ccncc1: 225
O=C(O)CNC(=O)c1cccc(S)c1: 7
CSc1cccc(C(=O)C[N+](=O)[O-])c1: 381
CSCC(=O)c1cccc([N+](=O)[O-])c1: 371
NC(=O)COC(=O)c1cccc(S)c1: 29
CC(=O)O[C@H]1C(=O)N[C@H]1c1cccs1: 129
NC(=O)C(=O)CCC(=O)c1cccs1: 71
O=C1[C@H](c2cccs2)CC[C@H]1[N+](=O)[O-]: 390
C[S@](=O)C(=O)C(=O)c1ccc(N)cc1: 217

**C7H15NO (±0.8 kJ/mol)**

C[C@H]1CO[C@H](N(C)C)C1: 0
C[C@H]1CO[C@@H](N(C)C)C1: 1

**C8H15NOS (±0.9 kJ/mol)**

C[S@](=O)/N=C\C=C/C(C)(C)C: 45
C[S@](=O)/N=C\C=C\C(C)(C)C: 18
C[S@](=O)/N=C/C=C/C(C)(C)C: 0
C[S@](=O)/N=C/C=C\C(C)(C)C: 20

**C7H8O4 (±0.9 kJ/mol)**

C=C(/C=C\C(=O)O)CC(=O)O: 19
C=C(/C=C/C(=O)O)CC(=O)O: 0